Bond dissociation enthalpies, computed (gas phase, 298.15 K, some bonds left out, ±0.5 kcal/mol)

COC(=O)c1cccnc1N

| bond | radicals formed | bond dissociation enthalpy (kcal/mol) |
| --- | --- | --- |
| C-O | methyl radical ([CH3]) + Nc1ncccc1C([O])=O | 89.0 |
| C-O | methoxy radical (C[O]) + Nc1ncccc1[C]=O | 100.2 |
| C-C | CO[C]=O + Nc1[c]cccn1 | 111.3 |
| C-N | COC(=O)c1[c]nccc1 + amino radical ([NH2]) | 109.9 |
| C-H | [CH2]OC(=O)c1cccnc1N + hydrogen atom ([H]) | 99.2 |
| C-H | COC(=O)c1[c]ccnc1N + hydrogen atom ([H]) | 112.9 |
| C-H | COC(=O)c1c[c]cnc1N + hydrogen atom ([H]) | 114.9 |
| C-H | COC(=O)c1cc[c]nc1N + hydrogen atom ([H]) | 106.8 |
| N-H | COC(=O)c1cccnc1[NH] + hydrogen atom ([H]) | 104.0 |

N#CC1CC(=O)N1

| bond | radicals formed | bond dissociation enthalpy (kcal/mol) |
| --- | --- | --- |
| C-C | [C]#N + O=C1C[CH]N1 | 114.9 |
| C-H | N#C[C]1CC(=O)N1 + hydrogen atom ([H]) | 89.1 |
| C-H | N#CC1[CH]C(=O)N1 + hydrogen atom ([H]) | 102.5 |
| N-H | N#CC1CC(=O)[N]1 + hydrogen atom ([H]) | 110.8 |

C=CCCC(=O)OO[N+](=O)[O-]

| bond | radicals formed | bond dissociation enthalpy (kcal/mol) |
| --- | --- | --- |
| C-C | vinyl radical ([CH]=C) + [CH2]CC(=O)OO[N+](=O)[O-] | 100.9 |
| C-C | allyl radical ([CH2]C=C) + [CH2]C(=O)OO[N+](=O)[O-] | 72.2 |
| O-O | C=CCCC([O])=O + [O][N+](=O)[O-] | 30.7 |
| C-H | [CH]=CCCC(=O)OO[N+](=O)[O-] + hydrogen atom ([H]) | 111.5 |
| C-H | C=[C]CCC(=O)OO[N+](=O)[O-] + hydrogen atom ([H]) | 108.3 |
| C-H | C=C[CH]CC(=O)OO[N+](=O)[O-] + hydrogen atom ([H]) | 86.7 |
| C-H | C=CC[CH]C(=O)OO[N+](=O)[O-] + hydrogen atom ([H]) | 94.6 |
| N-O | C=CCCC(=O)O[O] + O=[N+][O-] | 29.0 |

C#CN(F)C(=O)O

| bond | radicals formed | bond dissociation enthalpy (kcal/mol) |
| --- | --- | --- |
| C-N | [C]#C + O=C(O)[N]F | 103.6 |
| F-N | C#C[N]C(=O)O + fluorine atom ([F]) | 49.2 |
| C-N | C#C[N]F + O=[C]O | 66.1 |
| C-H | [C]#CN(F)C(=O)O + hydrogen atom ([H]) | 120.8 |
| O-H | C#CN(F)C([O])=O + hydrogen atom ([H]) | 110.9 |